**Electron affinities of radicals (calculated, gas phase, 298.15 K, machine-learned potential, ±2 kJ/mol)**

radical,anion,electron affinity (kJ/mol)
[CH2]S(=O)(=O)C(O)C(=O)OCC(N)=O,[CH2-]S(=O)(=O)C(O)C(=O)OCC(N)=O,306.2
CS(=O)(=O)[C](O)C(=O)OCC(N)=O,CS(=O)(=O)[C-](O)C(=O)OCC(N)=O,278.6
CS(=O)(=O)C(O)C(=O)O[CH]C(N)=O,CS(=O)(=O)C(O)C(=O)O[CH-]C(N)=O,216.2
CS(=O)(=O)C(O)C(=O)OCC([NH])=O,CS(=O)(=O)C(O)C(=O)OCC([NH-])=O,357.2
[CH2]S(=O)(=O)C(O)C(=O)OCCN,[CH2-]S(=O)(=O)C(O)C(=O)OCCN,267.9
CS(=O)(=O)[C](O)C(=O)OCCN,CS(=O)(=O)[C-](O)C(=O)OCCN,242.8